Calculated conformers (gas phase, atoms numbered as in the SMILES, hydrogens last, ±0.1 kcal/mol)

NNc1ccncc1:

{"conformer": "1", "shape": "H9-N1-N2-C3 -37°; N1-N2-C3-C4 -21°", "delta_e_kcal_per_mol": 0.00}
{"conformer": "2", "shape": "H9-N1-N2-C3 -95°; N1-N2-C3-C4 -20°", "delta_e_kcal_per_mol": 0.88}

C[C@H]1CCCC[C@H]([N+](=O)[O-])C1:

{"conformer": "1", "shape": "C6-C7-N8-O9 -95°", "delta_e_kcal_per_mol": 0.00}
{"conformer": "2", "shape": "C6-C7-N8-O9 140°", "delta_e_kcal_per_mol": 1.35}
{"conformer": "3", "shape": "C6-C7-N8-O9 -78°", "delta_e_kcal_per_mol": 3.10}

C[C@H]1CCCC[C@@H]([N+](=O)[O-])C1:

{"conformer": "1", "shape": "C6-C7-N8-O9 -122°", "delta_e_kcal_per_mol": 0.00}
{"conformer": "2", "shape": "C6-C7-N8-O9 -34°", "delta_e_kcal_per_mol": 3.26}

CC#CCC=N:

{"conformer": "1", "shape": "C3-C4-C5-N6 0°", "delta_e_kcal_per_mol": 0.00}
{"conformer": "2", "shape": "C3-C4-C5-N6 0°", "delta_e_kcal_per_mol": 0.01}
{"conformer": "3", "shape": "C3-C4-C5-N6 -130°", "delta_e_kcal_per_mol": 1.02}
{"conformer": "4", "shape": "C3-C4-C5-N6 129°", "delta_e_kcal_per_mol": 1.02}
{"conformer": "5", "shape": "C3-C4-C5-N6 -128°", "delta_e_kcal_per_mol": 2.00}

CN(C)/C=C/CN:

{"conformer": "1", "shape": "C1-N2-C4-C5 9°; C4-C5-C6-N7 123°; C5-C6-N7-H18 -63°", "delta_e_kcal_per_mol": 0.00}
{"conformer": "2", "shape": "C1-N2-C4-C5 9°; C4-C5-C6-N7 -115°; C5-C6-N7-H18 -179°", "delta_e_kcal_per_mol": 0.09}
{"conformer": "3", "shape": "C1-N2-C4-C5 -8°; C4-C5-C6-N7 110°; C5-C6-N7-H18 64°", "delta_e_kcal_per_mol": 0.12}
{"conformer": "4", "shape": "C1-N2-C4-C5 9°; C4-C5-C6-N7 -8°; C5-C6-N7-H18 -68°", "delta_e_kcal_per_mol": 1.04}
{"conformer": "5", "shape": "C1-N2-C4-C5 8°; C4-C5-C6-N7 5°; C5-C6-N7-H18 57°", "delta_e_kcal_per_mol": 1.06}

COCOC(=O)[C@H]1CCCC[C@H](OC)CO1:

{"conformer": "1", "shape": "C1-O2-C3-O4 -69°; O2-C3-O4-C5 -88°; C3-O4-C5-O6 -5°; O4-C5-C7-C8 -105°; C11-C12-O13-C14 75°", "delta_e_kcal_per_mol": 0.00}
{"conformer": "2", "shape": "C1-O2-C3-O4 70°; O2-C3-O4-C5 -179°; C3-O4-C5-O6 -1°; O4-C5-C7-C8 -102°; C11-C12-O13-C14 77°", "delta_e_kcal_per_mol": 0.73}
{"conformer": "3", "shape": "C1-O2-C3-O4 69°; O2-C3-O4-C5 -177°; C3-O4-C5-O6 -2°; O4-C5-C7-C8 -163°; C11-C12-O13-C14 85°", "delta_e_kcal_per_mol": 1.25}
{"conformer": "4", "shape": "C1-O2-C3-O4 -75°; O2-C3-O4-C5 101°; C3-O4-C5-O6 -1°; O4-C5-C7-C8 -164°; C11-C12-O13-C14 161°", "delta_e_kcal_per_mol": 1.74}
{"conformer": "5", "shape": "C1-O2-C3-O4 -69°; O2-C3-O4-C5 179°; C3-O4-C5-O6 0°; O4-C5-C7-C8 59°; C11-C12-O13-C14 74°", "delta_e_kcal_per_mol": 2.01}